## Reaction enthalpies from bond strengths, calculated (gas phase, 298.15 K, bond dissociation enthalpies in kJ/mol, machine-learned potential, ±2 kJ/mol)

CCc1cc2cccc(C=O)c2[nH]1 + N -> CCc1cc2cccc(C(N)=O)c2[nH]1 + [H][H]; broken C-H in CCc1cc2cccc(C=O)c2[nH]1 385.2, N-H in N 448.6; formed C-N in CCc1cc2cccc(C(N)=O)c2[nH]1 414.8, H-H in [H][H] 435.4; ΔH 833.8 - 850.2 = -16.4 kJ/mol